Enthalpies of homolysis (calculated, isolated molecules, 298.15 K, from a machine-learned potential, ±0.5 kcal/mol):

**N#Cc1ccc(C[SiH3])cc1**

bond	radicals formed	enthalpy of homolysis (kcal/mol)
C-Si	[CH2]c1ccc(C#N)cc1 + [SiH3]	74.6
C-H	N#Cc1ccc([CH][SiH3])cc1 + [H] (hydrogen atom)	88.8
Si-H	N#Cc1ccc(C[SiH2])cc1 + [H] (hydrogen atom)	92.3
C-C	N#Cc1cc[c]cc1 + [CH2][SiH3]	102.2
C-H	N#Cc1c[c]c(C[SiH3])cc1 + [H] (hydrogen atom)	113.3
C-H	N#Cc1[c]cc(C[SiH3])cc1 + [H] (hydrogen atom)	114.4
C-C	[C]#N + [SiH3]Cc1cc[c]cc1	134.6

**CC(=O)Oc1cc(S)no1**

bond	radicals formed	enthalpy of homolysis (kcal/mol)
C-O	C[C]=O (acetyl radical) + [O]c1cc(S)no1	65.0
S-H	CC(=O)Oc1cc([S])no1 + [H] (hydrogen atom)	84.6
C-S	CC(=O)Oc1c[c]no1 + [SH] (sulfanyl radical)	91.6
C-C	[CH3] (methyl radical) + O=[C]Oc1cc(S)no1	96.8
C-H	[CH2]C(=O)Oc1cc(S)no1 + [H] (hydrogen atom)	98.2
C-O	CC([O])=O + Sc1c[c]on1	105.4
C-H	CC(=O)Oc1[c]c(S)no1 + [H] (hydrogen atom)	122.6

**CC(=O)Oc1cnc(C(N)=O)nc1**

bond	radicals formed	enthalpy of homolysis (kcal/mol)
C-O	C[C]=O (acetyl radical) + NC(=O)c1ncc([O])cn1	78.3
C-C	[CH3] (methyl radical) + NC(=O)c1ncc(O[C]=O)cn1	95.3
C-C	CC(=O)Oc1cn[c]nc1 + N[C]=O	97.1
C-H	[CH2]C(=O)Oc1cnc(C(N)=O)nc1 + [H] (hydrogen atom)	98.5
C-O	CC([O])=O + NC(=O)c1nc[c]cn1	100.2
C-N	CC(=O)Oc1cnc([C]=O)nc1 + [NH2] (amino radical)	102.4
C-H	CC(=O)Oc1[c]nc(C(N)=O)nc1 + [H] (hydrogen atom)	107.3
N-H	CC(=O)Oc1cnc(C([NH])=O)nc1 + [H] (hydrogen atom)	115.5

**O=C(O)CC(=O)c1cccc(CO)c1**

bond	radicals formed	enthalpy of homolysis (kcal/mol)
C-C	[CH2]C(=O)O + O=[C]c1cccc(CO)c1	78.7
C-O	[CH2]c1cccc(C(=O)CC(=O)O)c1 + [OH] (hydroxyl radical)	81.5
C-H	O=C(O)CC(=O)c1cccc([CH]O)c1 + [H] (hydrogen atom)	82.6
C-C	O=[C]O + [CH2]C(=O)c1cccc(CO)c1	85.4
C-H	O=C(O)[CH]C(=O)c1cccc(CO)c1 + [H] (hydrogen atom)	91.4
C-C	O=[C]CC(=O)O + OCc1c[c]ccc1	99.4
C-C	O=C(O)CC(=O)c1c[c]ccc1 + [CH2]O	99.6
O-H	[O]Cc1cccc(C(=O)CC(=O)O)c1 + [H] (hydrogen atom)	105.1
C-O	O=[C]CC(=O)c1cccc(CO)c1 + [OH] (hydroxyl radical)	109.3
O-H	[O]C(=O)CC(=O)c1cccc(CO)c1 + [H] (hydrogen atom)	110.4
C-H	O=C(O)CC(=O)c1[c]ccc(CO)c1 + [H] (hydrogen atom)	112.3
C-H	O=C(O)CC(=O)c1cc[c]c(CO)c1 + [H] (hydrogen atom)	112.8
C-H	O=C(O)CC(=O)c1[c]c(CO)ccc1 + [H] (hydrogen atom)	112.9
C-H	O=C(O)CC(=O)c1c[c]cc(CO)c1 + [H] (hydrogen atom)	113.2

**C=CC(C)OC(=O)CCOC**

bond	radicals formed	enthalpy of homolysis (kcal/mol)
C-C	C=C[CH]OC(=O)CCOC + [CH3] (methyl radical)	75.2
C-O	C=C[CH]C + COCCC([O])=O	75.4
C-C	[CH2]C(=O)OC(C)C=C + [CH2]OC	83.3
C-O	C=CC(C)OC(=O)CC[O] + [CH3] (methyl radical)	84.3
C-H	C=C[C](C)OC(=O)CCOC + [H] (hydrogen atom)	85.6
C-O	[CH2]CC(=O)OC(C)C=C + C[O] (methoxy radical)	85.8
C-C	C=CC(C)O[C]=O + [CH2]COC	93.4
C-H	C=CC(C)OC(=O)C[CH]OC + [H] (hydrogen atom)	95.7
C-H	C=CC(C)OC(=O)[CH]COC + [H] (hydrogen atom)	95.9
C-H	[CH2]OCCC(=O)OC(C)C=C + [H] (hydrogen atom)	96.4
C-C	[CH]=C (vinyl radical) + C[CH]OC(=O)CCOC	99.0
C-O	C=CC(C)[O] + COCC[C]=O	101.3
C-H	[CH2]C(C=C)OC(=O)CCOC + [H] (hydrogen atom)	103.2
C-H	C=[C]C(C)OC(=O)CCOC + [H] (hydrogen atom)	109.6
C-H	[CH]=CC(C)OC(=O)CCOC + [H] (hydrogen atom)	111.5

**CN(CS(C)(=O)=O)C(=O)CC#N**

bond	radicals formed	enthalpy of homolysis (kcal/mol)
C-S	[CH2]N(C)C(=O)CC#N + C[S](=O)=O	64.7
C-S	CN(C[S](=O)=O)C(=O)CC#N + [CH3] (methyl radical)	71.9
C-C	CN([C]=O)CS(C)(=O)=O + [CH2]C#N	77.4
C-N	[CH3] (methyl radical) + CS(=O)(=O)C[N]C(=O)CC#N	89.8
C-H	CN(CS(C)(=O)=O)C(=O)[CH]C#N + [H] (hydrogen atom)	92.4
C-N	C[N]C(=O)CC#N + [CH2]S(C)(=O)=O	93.3
C-N	C[N]CS(C)(=O)=O + N#CC[C]=O	93.6
C-H	[CH2]N(CS(C)(=O)=O)C(=O)CC#N + [H] (hydrogen atom)	95.9
C-H	CN([CH]S(C)(=O)=O)C(=O)CC#N + [H] (hydrogen atom)	96.6
C-H	[CH2]S(=O)(=O)CN(C)C(=O)CC#N + [H] (hydrogen atom)	104.2
C-C	[CH2]C(=O)N(C)CS(C)(=O)=O + [C]#N	113.9

**C#CN1CC(c2ccccc2)CC1=O**

bond	radicals formed	enthalpy of homolysis (kcal/mol)
C-H	C#CN1C[C](c2ccccc2)CC1=O + [H] (hydrogen atom)	85.0
C-H	C#CN1[CH]C(c2ccccc2)CC1=O + [H] (hydrogen atom)	94.4
C-H	C#CN1CC(c2ccccc2)[CH]C1=O + [H] (hydrogen atom)	94.9
C-C	C#CN1C[CH]CC1=O + [c]1ccccc1 (phenyl radical)	100.7
C-H	C#CN1CC(c2[c]cccc2)CC1=O + [H] (hydrogen atom)	112.0
C-H	C#CN1CC(c2c[c]ccc2)CC1=O + [H] (hydrogen atom)	112.8
C-H	C#CN1CC(c2cc[c]cc2)CC1=O + [H] (hydrogen atom)	113.2
C-H	[C]#CN1CC(c2ccccc2)CC1=O + [H] (hydrogen atom)	122.9
C-N	[C]#C + O=C1CC(c2ccccc2)C[N]1	123.4

**C#CCSCF**

bond	radicals formed	enthalpy of homolysis (kcal/mol)
C-S	C#C[CH2] + FC[S]	61.9
C-S	C#CC[S] + [CH2]F	76.9
C-H	C#C[CH]SCF + [H] (hydrogen atom)	84.9
C-H	C#CCS[CH]F + [H] (hydrogen atom)	97.1
C-F	C#CCS[CH2] + [F] (fluorine atom)	105.6
C-C	[C]#C + [CH2]SCF	118.0
C-H	[C]#CCSCF + [H] (hydrogen atom)	133.5